A relaxed molecule, calculated positions (Å). Atoms in no particular order

H1: at (0.774, -2.562, -1.513)
O2: at (-0.131, 3.332, 0.230)
C3: at (0.665, -3.309, -0.744)
H4: at (-0.984, -4.457, 0.203)
H5: at (-0.530, 1.517, 1.968)
H6: at (0.339, 4.032, -1.667)
H7: at (-0.430, 5.173, -0.529)
O8: at (-0.278, 1.549, -1.127)
C9: at (0.360, -1.382, 0.881)
C10: at (-0.424, 4.156, -0.903)
H11: at (1.174, 1.639, 1.615)
C12: at (0.229, 1.253, 1.230)
C13: at (0.296, -0.188, 1.037)
C14: at (-0.088, 2.016, -0.039)
H15: at (-1.391, 3.893, -1.321)
C16: at (0.424, -2.801, 0.658)
H17: at (1.289, -4.184, -0.849)
H18: at (-1.480, -2.834, -0.471)
C19: at (-0.685, -3.472, -0.119)
H20: at (0.865, -3.376, 1.460)

Bonds of each atom but hydrogen, with their lengths:
O2: C10 1.431, C14 1.344
C3: H1 1.078, C16 1.511, H17 1.080, C19 1.497
O8: C14 1.199
C9: C13 1.206, C16 1.438
C10: O2 1.431, H6 1.087, H7 1.084, H15 1.086
C12: H5 1.091, H11 1.091, C13 1.455, C14 1.514
C13: C9 1.206, C12 1.455
C14: O2 1.344, O8 1.199, C12 1.514
C16: C3 1.511, C9 1.438, C19 1.511, H20 1.081
C19: C3 1.497, H4 1.079, C16 1.511, H18 1.078

Double bond: O8=C14
Triple bond: C9#C13

SMILES: COC(=O)CC#CC1CC1

Atoms in the order of the SMILES: C10, O2, C14, O8, C12, C13, C9, C16, C3, C19